Conformers (computed, gas phase, atoms numbered as in the SMILES, hydrogens last, ±0.004 eV)

C1C[C@@H]2CCC[C@@H](N[C@@H]3CCN3)[C@H]2C1

conformer	shape	ΔE (eV)
1	C6-C7-N8-C9 -66°; C7-N8-C9-C10 -158°; C2 on C3 equatorial; N8 on C7 axial; C14 on C13 equatorial	0.000
2	C6-C7-N8-C9 -131°; C7-N8-C9-C10 175°; C2 on C3 equatorial; N8 on C7 axial; C14 on C13 equatorial	0.013
3	C6-C7-N8-C9 -146°; C7-N8-C9-C10 176°	0.085
4	C6-C7-N8-C9 -144°; C7-N8-C9-C10 175°	0.085
5	C6-C7-N8-C9 -66°; C7-N8-C9-C10 -166°	0.228

C1C[C@@H]2CCC[C@@H](N[C@H]3CCN3)[C@@H]2C1

conformer	shape	ΔE (eV)
1	C6-C7-N8-C9 -78°; C7-N8-C9-C10 -171°; C2 on C3 equatorial; N8 on C7 axial; C14 on C13 axial	0.000
2	C6-C7-N8-C9 -166°; C7-N8-C9-C10 173°; C2 on C3 equatorial; N8 on C7 axial; C14 on C13 axial	0.029
3	C6-C7-N8-C9 -72°; C7-N8-C9-C10 121°; C2 on C3 equatorial; N8 on C7 axial; C14 on C13 axial	0.111
4	C6-C7-N8-C9 -91°; C7-N8-C9-C10 -67°	0.158
5	C6-C7-N8-C9 -81°; C7-N8-C9-C10 -173°; C2 on C3 axial; N8 on C7 equatorial; C14 on C13 equatorial	0.174

NC(=O)CO[C@@H]1CCCCNc2nsnc21

conformer	shape	ΔE (eV)
1	H17-N1-C2-O3 -169°; N1-C2-C4-O5 28°; C2-C4-O5-C6 -148°; C4-O5-C6-C7 -160°	0.000
2	H17-N1-C2-O3 -170°; N1-C2-C4-O5 8°; C2-C4-O5-C6 88°; C4-O5-C6-C7 -162°	0.024
3	H17-N1-C2-O3 -171°; N1-C2-C4-O5 22°; C2-C4-O5-C6 -143°; C4-O5-C6-C7 -162°	0.041
4	H17-N1-C2-O3 -177°; N1-C2-C4-O5 -10°; C2-C4-O5-C6 -82°; C4-O5-C6-C7 -83°	0.042
5	H17-N1-C2-O3 -173°; N1-C2-C4-O5 -11°; C2-C4-O5-C6 -79°; C4-O5-C6-C7 -78°	0.070

N#Cc1ccc([C@@H]2C(=O)NC(=O)[C@@H]2C(F)F)cc1

conformer	shape	ΔE (eV)
1	C5-C6-C7-C8 31°; C11-C13-C14-F15 -65°	0.000
2	C5-C6-C7-C8 -153°; C11-C13-C14-F15 66°	0.025
3	C5-C6-C7-C8 -135°; C11-C13-C14-F15 -176°	0.044
4	C5-C6-C7-C8 34°; C11-C13-C14-F15 54°	0.106